**Calculated bond strengths (isolated molecules, 298.15 K, some bonds left out, machine-learned potential, ±0.5 kcal/mol)**

COC(Cl)(CCC#N)OC:

bond,radicals formed,bond dissociation enthalpy (kcal/mol)
C-O,C[O] (methoxy radical) + CO[C](Cl)CCC#N,89.7
C-Cl,CO[C](CCC#N)OC + [Cl] (chlorine atom),85.0
C-C,CO[C](Cl)OC + [CH2]CC#N,89.3
C-C,[CH2]C(Cl)(OC)OC + [CH2]C#N,84.5
C-C,[CH2]CC(Cl)(OC)OC + [C]#N,120.7
C-H,[CH2]OC(Cl)(CCC#N)OC + [H] (hydrogen atom),99.0
C-H,COC(Cl)([CH]CC#N)OC + [H] (hydrogen atom),100.9
C-H,COC(Cl)(C[CH]C#N)OC + [H] (hydrogen atom),93.0

COC(Cl)(Cc1ccc(C#N)cc1)OC:

bond,radicals formed,bond dissociation enthalpy (kcal/mol)
C-O,C[O] (methoxy radical) + CO[C](Cl)Cc1ccc(C#N)cc1,88.7
C-Cl,CO[C](Cc1ccc(C#N)cc1)OC + [Cl] (chlorine atom),84.8
C-C,CO[C](Cl)OC + [CH2]c1ccc(C#N)cc1,75.1
C-C,[CH2]C(Cl)(OC)OC + N#Cc1cc[c]cc1,104.4
C-C,COC(Cl)(Cc1cc[c]cc1)OC + [C]#N,134.1
C-H,[CH2]OC(Cl)(Cc1ccc(C#N)cc1)OC + [H] (hydrogen atom),97.6
C-H,COC(Cl)([CH]c1ccc(C#N)cc1)OC + [H] (hydrogen atom),90.0
C-H,COC(Cl)(Cc1[c]cc(C#N)cc1)OC + [H] (hydrogen atom),112.6
C-H,COC(Cl)(Cc1c[c]c(C#N)cc1)OC + [H] (hydrogen atom),114.4

COC(Cl)(Cc1ccc(C)cc1)OC:

bond,radicals formed,bond dissociation enthalpy (kcal/mol)
C-O,C[O] (methoxy radical) + CO[C](Cl)Cc1ccc(C)cc1,89.1
C-Cl,CO[C](Cc1ccc(C)cc1)OC + [Cl] (chlorine atom),85.4
C-C,CO[C](Cl)OC + [CH2]c1ccc(C)cc1,75.8
C-C,[CH2]C(Cl)(OC)OC + Cc1cc[c]cc1,104.1
C-C,COC(Cl)(Cc1cc[c]cc1)OC + [CH3] (methyl radical),103.4
C-H,[CH2]OC(Cl)(Cc1ccc(C)cc1)OC + [H] (hydrogen atom),97.7
C-H,COC(Cl)([CH]c1ccc(C)cc1)OC + [H] (hydrogen atom),90.1
C-H,COC(Cl)(Cc1[c]cc(C)cc1)OC + [H] (hydrogen atom),111.7
C-H,COC(Cl)(Cc1c[c]c(C)cc1)OC + [H] (hydrogen atom),112.5
C-H,[CH2]c1ccc(CC(Cl)(OC)OC)cc1 + [H] (hydrogen atom),89.9

COC(F)(CNC(C)=O)OC:

bond,radicals formed,bond dissociation enthalpy (kcal/mol)
C-O,C[O] (methoxy radical) + CO[C](F)CNC(C)=O,98.9
C-F,CO[C](CNC(C)=O)OC + [F] (fluorine atom),122.5
C-C,CO[C](F)OC + [CH2]NC(C)=O,88.8
C-N,[CH2]C(F)(OC)OC + CC([NH])=O,100.0
C-N,COC(F)(C[NH])OC + C[C]=O (acetyl radical),98.7
C-C,COC(F)(CN[C]=O)OC + [CH3] (methyl radical),89.4
C-H,[CH2]OC(F)(CNC(C)=O)OC + [H] (hydrogen atom),100.0
C-H,COC(F)([CH]NC(C)=O)OC + [H] (hydrogen atom),95.8
N-H,COC(F)(C[N]C(C)=O)OC + [H] (hydrogen atom),109.7
C-H,[CH2]C(=O)NCC(F)(OC)OC + [H] (hydrogen atom),98.6

COC(N)(CCN)OC:

bond,radicals formed,bond dissociation enthalpy (kcal/mol)
C-O,[CH3] (methyl radical) + COC(N)([O])CCN,84.6
C-O,C[O] (methoxy radical) + CO[C](N)CCN,90.7
C-N,CO[C](CCN)OC + [NH2] (amino radical),90.8
C-C,CO[C](N)OC + [CH2]CN,88.7
C-C,[CH2]C(N)(OC)OC + [CH2]N,84.7
C-N,[CH2]CC(N)(OC)OC + [NH2] (amino radical),86.2
C-H,[CH2]OC(N)(CCN)OC + [H] (hydrogen atom),96.9
N-H,COC([NH])(CCN)OC + [H] (hydrogen atom),105.3
C-H,COC(N)([CH]CN)OC + [H] (hydrogen atom),101.3
C-H,COC(N)(C[CH]N)OC + [H] (hydrogen atom),91.1
N-H,COC(N)(CC[NH])OC + [H] (hydrogen atom),100.3

COC(N)(Cc1cccs1)OC:

bond,radicals formed,bond dissociation enthalpy (kcal/mol)
C-O,[CH3] (methyl radical) + COC(N)([O])Cc1cccs1,81.4
C-O,C[O] (methoxy radical) + CO[C](N)Cc1cccs1,89.9
C-N,CO[C](Cc1cccs1)OC + [NH2] (amino radical),91.0
C-C,CO[C](N)OC + [CH2]c1cccs1,72.7
C-C,[CH2]C(N)(OC)OC + [c]1cccs1,109.2
C-H,[CH2]OC(N)(Cc1cccs1)OC + [H] (hydrogen atom),96.9
N-H,COC([NH])(Cc1cccs1)OC + [H] (hydrogen atom),105.0
C-H,COC(N)([CH]c1cccs1)OC + [H] (hydrogen atom),86.7
C-H,COC(N)(Cc1[c]ccs1)OC + [H] (hydrogen atom),115.3
C-H,COC(N)(Cc1c[c]cs1)OC + [H] (hydrogen atom),114.9
C-H,COC(N)(Cc1cc[c]s1)OC + [H] (hydrogen atom),117.7

COC(S)(CNC(C)=O)OC:

bond,radicals formed,bond dissociation enthalpy (kcal/mol)
C-O,C[O] (methoxy radical) + CO[C](S)CNC(C)=O,85.0
C-S,CO[C](CNC(C)=O)OC + [SH] (sulfanyl radical),70.6
C-C,CO[C](S)OC + [CH2]NC(C)=O,80.3
C-N,[CH2]C(S)(OC)OC + CC([NH])=O,96.4
C-N,COC(S)(C[NH])OC + C[C]=O (acetyl radical),97.1
C-C,COC(S)(CN[C]=O)OC + [CH3] (methyl radical),88.5
C-H,[CH2]OC(S)(CNC(C)=O)OC + [H] (hydrogen atom),98.9
S-H,COC([S])(CNC(C)=O)OC + [H] (hydrogen atom),88.7
C-H,COC(S)([CH]NC(C)=O)OC + [H] (hydrogen atom),94.0
N-H,COC(S)(C[N]C(C)=O)OC + [H] (hydrogen atom),109.5
C-H,[CH2]C(=O)NCC(S)(OC)OC + [H] (hydrogen atom),98.0

COC(S)(COC(C)=O)OC:

bond,radicals formed,bond dissociation enthalpy (kcal/mol)
C-O,C[O] (methoxy radical) + CO[C](S)COC(C)=O,83.4
C-S,CO[C](COC(C)=O)OC + [SH] (sulfanyl radical),69.3
C-C,CO[C](S)OC + [CH2]OC(C)=O,83.1
C-O,[CH2]C(S)(OC)OC + CC([O])=O,86.3
C-O,COC(S)(C[O])OC + C[C]=O (acetyl radical),99.1
C-C,COC(S)(CO[C]=O)OC + [CH3] (methyl radical),94.2
C-H,[CH2]OC(S)(COC(C)=O)OC + [H] (hydrogen atom),97.6
S-H,COC([S])(COC(C)=O)OC + [H] (hydrogen atom),88.7
C-H,COC(S)([CH]OC(C)=O)OC + [H] (hydrogen atom),96.9
C-H,[CH2]C(=O)OCC(S)(OC)OC + [H] (hydrogen atom),98.7